# Geometry (computed, gas phase, Å, at the energy minimum)

27
C10H12F3NO
H -0.31 -1.66 -1.52
H -2.10 -0.86 -0.16
H -0.46 -2.18 1.21
H 1.73 -1.25 -2.82
H -0.79 0.68 2.12
H 3.35 1.96 -3.04
H -0.12 2.31 0.05
C -2.49 -0.49 2.49
C -0.23 -1.37 1.90
H -2.27 0.86 0.15
C -0.37 0.29 -0.63
H 3.29 0.41 -3.64
C -1.58 0.02 0.22
F -2.24 -0.57 3.80
C 1.33 -0.47 -2.20
H 1.25 -0.69 0.84
H 1.92 2.73 -1.25
C 1.97 0.77 -2.14
O 1.11 -0.94 1.76
N 3.16 0.99 -2.83
C -1.23 -0.22 1.69
F -3.40 0.48 2.33
F -3.08 -1.64 2.12
C 1.43 1.77 -1.32
C 0.28 1.52 -0.58
C 0.18 -0.70 -1.45
H -0.31 -1.75 2.91

Structure: Nc1ccc(C[C@H](CO)C(F)(F)F)cc1

37
C16H19NO
C -2.94 1.16 -2.41
C 2.33 -1.52 2.60
C -1.72 0.56 -2.14
H 2.54 -2.21 4.62
H 1.89 -4.54 4.07
C -0.63 1.31 -1.70
C 1.92 -3.79 3.30
H 1.32 -5.14 1.74
H 1.44 1.42 -1.18
H -0.04 -1.12 -0.36
H -0.01 -0.23 1.93
H 0.38 2.33 0.92
C -3.11 2.53 -2.24
H 1.03 0.06 -2.20
C 1.60 -4.12 1.98
C 0.68 0.65 -1.36
H -4.32 4.11 -2.67
H -1.61 -0.51 -2.28
H 2.63 0.05 0.51
H 2.45 -1.20 -0.71
C -0.81 2.68 -1.54
C 2.29 -2.48 3.60
C 1.65 -3.16 0.99
O 0.70 1.60 1.46
H 0.03 3.30 -1.22
C -2.03 3.29 -1.80
H 2.61 -0.50 2.84
H -3.77 0.55 -2.75
H -1.06 0.68 0.85
C 2.01 -1.84 1.28
H -2.14 4.36 -1.67
H -4.95 2.63 -3.11
N -4.36 3.13 -2.45
C 0.61 -0.27 -0.13
H 1.40 -3.42 -0.03
C -0.02 0.43 1.07
C 2.01 -0.79 0.20

Structure: Nc1ccc(C[C@H](CO)Cc2ccccc2)cc1

18
C5H7F3O3
O 0.69 1.30 -1.57
C -0.70 -0.93 -0.06
H 0.18 3.16 -0.36
C 0.33 0.07 0.46
H 0.09 0.36 1.48
O 0.11 2.43 0.27
F -2.41 -0.27 1.43
F -2.99 -1.36 -0.33
F -2.36 0.69 -0.49
H 2.46 0.16 0.78
H -0.55 -1.11 -1.12
C -2.12 -0.47 0.14
H -0.60 -1.87 0.46
C 1.73 -0.57 0.44
O 2.07 -1.10 -0.82
H 1.94 -0.40 -1.47
C 0.38 1.31 -0.40
H 1.74 -1.40 1.14

Structure: O=C(O)[C@H](CO)CC(F)(F)F